Calculated vibrations (isolated molecules, harmonic)

CC(=O)O[C@@H](C=O)/C=C\[S@@](C)=O, C7H10O4S:

Frequencies (harmonic, cm-1): 31, 39, 54, 83, 88, 114, 117, 169, 202, 227, 274, 285, 335, 353, 385, 400, 487, 539, 581, 610, 680, 693, 742, 774, 906, 944, 964, 977, 980, 1009, 1053, 1075, 1094, 1101, 1127, 1213, 1266, 1283, 1327, 1331, 1368, 1403, 1416, 1461, 1472, 1480, 1487, 1669, 1788, 1804, 2962, 3047, 3068, 3082, 3144, 3153, 3160, 3168, 3180, 3186
Zero-point energy: 433.1 kJ/mol
Entropy at 298.15 K (vibrations below 60 cm^-1 counted as 60): 497.4 J/(mol K)
Rotational constants (GHz): 1.634, 0.412, 0.377

CC(=O)O[C@@H](C=O)/C=C\[S@](C)=O, C7H10O4S:

Frequencies (harmonic, cm-1): 34, 47, 66, 80, 97, 110, 121, 173, 184, 222, 243, 305, 320, 337, 382, 434, 494, 596, 630, 634, 685, 692, 722, 798, 857, 924, 952, 973, 978, 1011, 1023, 1072, 1074, 1119, 1122, 1231, 1265, 1286, 1329, 1336, 1379, 1387, 1412, 1454, 1472, 1481, 1488, 1666, 1787, 1815, 2998, 3046, 3067, 3122, 3144, 3154, 3160, 3161, 3178, 3184
Zero-point energy: 433.7 kJ/mol
Entropy at 298.15 K (vibrations below 60 cm^-1 counted as 60): 496.1 J/(mol K)
Rotational constants (GHz): 1.832, 0.402, 0.396

O=C(O)C1=CCC1, C5H6O2:

Frequencies (harmonic, cm-1): 77, 173, 174, 337, 416, 530, 582, 699, 707, 815, 886, 897, 927, 958, 1043, 1102, 1115, 1178, 1210, 1226, 1234, 1306, 1411, 1469, 1491, 1650, 1799, 3066, 3078, 3117, 3135, 3217, 3778
Zero-point energy: 268.0 kJ/mol
Entropy at 298.15 K (vibrations below 60 cm^-1 counted as 60): 337.5 J/(mol K)
Rotational constants (GHz): 6.212, 1.960, 1.518

COC(=O)CNS(=O)(=O)CC1CC1, C7H13NO4S:

Frequencies (harmonic, cm-1): 17, 38, 56, 76, 102, 138, 144, 162, 197, 234, 275, 290, 325, 351, 364, 415, 458, 526, 549, 580, 592, 697, 762, 782, 814, 847, 862, 895, 917, 947, 1005, 1023, 1035, 1056, 1080, 1122, 1154, 1164, 1186, 1186, 1205, 1219, 1230, 1244, 1256, 1273, 1291, 1385, 1402, 1420, 1451, 1469, 1478, 1479, 1487, 1498, 1508, 1520, 1798, 3051, 3064, 3070, 3109, 3130, 3146, 3155, 3157, 3188, 3192, 3234, 3250, 3585
Zero-point energy: 552.5 kJ/mol
Entropy at 298.15 K (vibrations below 60 cm^-1 counted as 60): 501.1 J/(mol K)
Rotational constants (GHz): 0.989, 0.485, 0.367

CN(C)c1cnc(C#CNNCCOCN)o1, C10H17N5O2:

Frequencies (harmonic, cm-1): 12, 35, 42, 62, 64, 80, 108, 113, 152, 171, 190, 212, 225, 250, 255, 299, 327, 350, 366, 396, 423, 433, 444, 476, 503, 540, 560, 579, 634, 692, 717, 744, 776, 803, 842, 870, 941, 953, 964, 974, 983, 1024, 1084, 1095, 1109, 1126, 1137, 1139, 1155, 1160, 1182, 1201, 1218, 1247, 1266, 1279, 1310, 1312, 1372, 1380, 1398, 1400, 1408, 1437, 1445, 1449, 1472, 1497, 1500, 1505, 1509, 1512, 1522, 1527, 1550, 1594, 1653, 1688, 2299, 2984, 2990, 3008, 3016, 3022, 3062, 3084, 3095, 3096, 3107, 3142, 3162, 3288, 3444, 3496, 3595, 3608
Zero-point energy: 747.2 kJ/mol
Entropy at 298.15 K (vibrations below 60 cm^-1 counted as 60): 577.9 J/(mol K)
Rotational constants (GHz): 0.884, 0.210, 0.177